Calculated positions (Å), displacements from the relaxed shape (Å), forces (eV/Å, ±0.009) and work on the way back, half of force times distance (eV), a distorted molecule. Atoms in the order of the SMILES, hydrogens last

## CC[C@H](O)/C=C/C(=O)CCl

atom x y z dx dy dz Fx Fy Fz work
C1 -2.840 1.679 -1.122 -0.010 0.027 0.004 0.445 -1.584 -2.136 0.028
C2 -1.973 0.573 -0.593 -0.015 0.044 -0.008 0.047 -1.697 0.147 0.038
C3 -0.760 1.061 0.148 -0.029 0.012 -0.005 1.131 0.223 -1.145 0.012
O4 0.091 1.725 -0.811 0.033 -0.025 -0.018 0.698 0.767 1.173 0.009
C5 -0.022 -0.047 0.776 -0.027 0.030 -0.030 1.767 -2.484 1.214 0.079
C6 1.214 -0.558 0.427 0.020 -0.017 0.014 -2.787 2.486 -0.443 0.052
C7 1.807 -1.656 1.135 -0.017 0.021 0.012 1.783 -0.601 -1.448 0.030
O8 1.363 -2.125 2.131 -0.004 0.048 0.000 -0.869 -0.912 1.988 0.020
C9 3.135 -2.225 0.565 0.003 -0.019 0.002 -0.713 -0.073 0.322 0.000
Cl10 2.975 -2.588 -1.184 -0.011 -0.016 -0.009 0.146 0.082 0.409 0.003
H11 -3.172 2.254 -0.334 0.031 -0.024 -0.019 -0.929 1.458 1.526 0.046
H12 -2.238 2.264 -1.813 0.026 -0.017 -0.004 -0.148 0.259 0.033 0.004
H13 -3.684 1.247 -1.691 0.005 -0.003 -0.030 0.297 0.370 0.391 0.006
H14 -2.503 -0.102 0.111 0.026 0.001 0.013 -0.019 0.452 -0.393 0.003
H15 -1.609 -0.096 -1.399 -0.004 0.013 -0.002 -0.184 0.406 0.266 -0.003
H16 -1.061 1.761 0.902 0.009 0.023 -0.037 -0.242 0.495 0.588 0.006
H17 0.800 2.176 -0.280 0.024 -0.007 0.047 -1.045 -0.651 -0.943 0.032
H18 -0.469 -0.604 1.630 0.016 -0.044 -0.016 -0.059 0.656 -0.601 0.010
H19 1.683 -0.081 -0.406 -0.021 0.035 0.033 0.566 -0.115 -0.379 0.014
H20 3.416 -3.136 1.113 0.014 -0.020 0.029 -0.231 0.385 -0.343 0.010
H21 3.885 -1.459 0.708 -0.031 0.001 0.038 0.347 0.079 -0.226 0.010

Sum of the work: 0.411 eV. Energy above the relaxed shape: 0.408 eV